## Calculated conformers of CN(C)[C@@H]1C[C@@H](/C=C\NO)[C@H](/C=N/O)[C@]2(CO)CCCC[C@@]12NO (gas phase, atoms numbered as in the SMILES, hydrogens last, ±0.004 eV)

| conformer | shape | ΔE (eV) |
| --- | --- | --- |
| 1 | C1-N2-C4-C5 -140°; C5-C6-C7-C8 -162°; C7-C8-N9-O10 -152°; C8-N9-O10-H38 -124°; C6-C11-C12-N13 107°; N2 on C4 equatorial; C7 on C6 axial; C12 on C11 axial; C16 on C15 axial; C18 on C15 equatorial; C21 on C22 equatorial; N23 on C22 axial; C11 on C15 equatorial; C16 on C15 axial; N23 on C22 axial; C4 on C22 equatorial; hydrogen bond O24-H···N2 1.83 Å | 0.000 |
| 2 | C1-N2-C4-C5 -96°; C5-C6-C7-C8 -141°; C7-C8-N9-O10 -133°; C8-N9-O10-H38 66°; C6-C11-C12-N13 112°; hydrogen bond O10-H···O14 2.17 Å; hydrogen bond O24-H···N2 1.85 Å | 0.106 |
| 3 | C1-N2-C4-C5 -92°; C5-C6-C7-C8 17°; C7-C8-N9-O10 -151°; C8-N9-O10-H38 -123°; C6-C11-C12-N13 -20°; hydrogen bond O24-H···N2 1.90 Å | 0.227 |
| 4 | C1-N2-C4-C5 28°; C5-C6-C7-C8 -13°; C7-C8-N9-O10 140°; C8-N9-O10-H38 125°; C6-C11-C12-N13 14°; N2 on C4 equatorial; C7 on C6 axial; C12 on C11 axial; C16 on C15 axial; C18 on C15 equatorial; C21 on C22 equatorial; N23 on C22 axial; C11 on C15 equatorial; C16 on C15 axial; N23 on C22 axial; C4 on C22 equatorial | 0.229 |
| 5 | C1-N2-C4-C5 -106°; C5-C6-C7-C8 61°; C7-C8-N9-O10 142°; C8-N9-O10-H38 121°; C6-C11-C12-N13 124°; hydrogen bond N9-H···O17 2.01 Å; hydrogen bond N23-H···N2 2.15 Å | 0.233 |